Computed conformers (isolated molecules, atoms numbered as in the SMILES, hydrogens last, machine-learned potential, ±0.1 kcal/mol)

C#CC[C@H]1C(=O)OC[C@H]1C1CC1:

{"conformer": "1", "shape": "C2-C3-C4-C5 172°; C8-C9-C10-C11 -86°", "relative_energy_kcal_per_mol": 0.00}
{"conformer": "2", "shape": "C2-C3-C4-C5 178°; C8-C9-C10-C11 30°", "relative_energy_kcal_per_mol": 0.90}
{"conformer": "3", "shape": "C2-C3-C4-C5 -57°; C8-C9-C10-C11 -88°", "relative_energy_kcal_per_mol": 1.43}
{"conformer": "4", "shape": "C2-C3-C4-C5 168°; C8-C9-C10-C11 -83°", "relative_energy_kcal_per_mol": 2.38}
{"conformer": "5", "shape": "C2-C3-C4-C5 77°; C8-C9-C10-C11 -85°", "relative_energy_kcal_per_mol": 2.98}

C=C[C@H](S/C=C/C1CCC1)c1ccccc1:

{"conformer": "1", "shape": "C1-C2-C3-S4 -112°; C2-C3-S4-C5 62°; C3-S4-C5-C6 139°; C5-C6-C7-C8 131°; C2-C3-C11-C12 -120°", "relative_energy_kcal_per_mol": 0.00}
{"conformer": "2", "shape": "C1-C2-C3-S4 -111°; C2-C3-S4-C5 -174°; C3-S4-C5-C6 -140°; C5-C6-C7-C8 -132°; C2-C3-C11-C12 -114°", "relative_energy_kcal_per_mol": 0.35}
{"conformer": "3", "shape": "C1-C2-C3-S4 -110°; C2-C3-S4-C5 -172°; C3-S4-C5-C6 -135°; C5-C6-C7-C8 -136°; C2-C3-C11-C12 -115°", "relative_energy_kcal_per_mol": 1.39}
{"conformer": "4", "shape": "C1-C2-C3-S4 -113°; C2-C3-S4-C5 62°; C3-S4-C5-C6 -139°; C5-C6-C7-C8 -135°; C2-C3-C11-C12 -121°", "relative_energy_kcal_per_mol": 1.52}
{"conformer": "5", "shape": "C1-C2-C3-S4 -110°; C2-C3-S4-C5 -172°; C3-S4-C5-C6 -138°; C5-C6-C7-C8 -56°; C2-C3-C11-C12 -119°", "relative_energy_kcal_per_mol": 2.07}